**Isomers of C9H16N2O2 (computed, isolated molecules, 298.15 K, machine-learned potential, ±1 kJ/mol)**

isomer: enthalpy above the lowest of these (kJ/mol)
CN(C)[C@@H]1C[C@H](C(N)=O)CCC1=O: 5.2
CN(C)[C@@H]1C[C@@H](C(N)=O)CCC1=O: 0.0